Computed conformers (gas phase, atoms numbered as in the SMILES, hydrogens last, ±0.1 kcal/mol):

CCO[C@H]1C[C@H]2S[C@@H](C(N)=O)C[C@@]2(C(C)(C)C)NCN1:

conformer	shape	energy above the lowest (kcal/mol)
1	C1-C2-O3-C4 179°; C2-O3-C4-C5 165°; S7-C8-C9-N10 -77°; C8-C9-N10-H31 170°; C12-C13-C14-C15 48°; hydrogen bond N18-H···O11 2.02 Å	0.00
2	C1-C2-O3-C4 -81°; C2-O3-C4-C5 166°; S7-C8-C9-N10 25°; C8-C9-N10-H31 -178°; C12-C13-C14-C15 -40°	0.32
3	C1-C2-O3-C4 176°; C2-O3-C4-C5 68°; S7-C8-C9-N10 -86°; C8-C9-N10-H31 13°; C12-C13-C14-C15 80°	0.63
4	C1-C2-O3-C4 -173°; C2-O3-C4-C5 169°; S7-C8-C9-N10 22°; C8-C9-N10-H31 -12°; C12-C13-C14-C15 78°	1.24
5	C1-C2-O3-C4 -78°; C2-O3-C4-C5 119°; S7-C8-C9-N10 30°; C8-C9-N10-H31 -7°; C12-C13-C14-C15 -171°	3.76

CCO[C@H]1C[C@H]2SC[C@@H](NCc3ccc4scnc4c3)[C@@H]21:

conformer	shape	energy above the lowest (kcal/mol)
1	C1-C2-O3-C4 178°; C2-O3-C4-C5 78°; C8-C9-N10-C11 167°; C9-N10-C11-C12 63°; N10-C11-C12-C13 52°	0.00
2	C1-C2-O3-C4 178°; C2-O3-C4-C5 75°; C8-C9-N10-C11 169°; C9-N10-C11-C12 65°; N10-C11-C12-C13 -133°	1.11
3	C1-C2-O3-C4 178°; C2-O3-C4-C5 -176°; C8-C9-N10-C11 -61°; C9-N10-C11-C12 -67°; N10-C11-C12-C13 128°	2.30
4	C1-C2-O3-C4 -76°; C2-O3-C4-C5 85°; C8-C9-N10-C11 176°; C9-N10-C11-C12 55°; N10-C11-C12-C13 -122°	2.34

CCO[C@H]1C[C@@H]2SC[C@H](NCc3ccc4scnc4c3)[C@H]12:

conformer	shape	energy above the lowest (kcal/mol)
1	C1-C2-O3-C4 -180°; C2-O3-C4-C5 73°; C8-C9-N10-C11 -177°; C9-N10-C11-C12 -65°; N10-C11-C12-C13 -54°	0.00
2	C1-C2-O3-C4 -175°; C2-O3-C4-C5 74°; C8-C9-N10-C11 154°; C9-N10-C11-C12 60°; N10-C11-C12-C13 -103°	0.35
3	C1-C2-O3-C4 -179°; C2-O3-C4-C5 77°; C8-C9-N10-C11 73°; C9-N10-C11-C12 58°; N10-C11-C12-C13 68°	0.90
4	C1-C2-O3-C4 179°; C2-O3-C4-C5 -177°; C8-C9-N10-C11 61°; C9-N10-C11-C12 175°; N10-C11-C12-C13 153°	0.99
5	C1-C2-O3-C4 82°; C2-O3-C4-C5 75°; C8-C9-N10-C11 176°; C9-N10-C11-C12 -175°; N10-C11-C12-C13 -64°	1.03

CCO[C@H]1C[C@H]2SCN[C@]2(CNC(N)=O)N1:

conformer	shape	energy above the lowest (kcal/mol)
1	C1-C2-O3-C4 176°; C2-O3-C4-C5 171°; N9-C10-C11-N12 -72°; C10-C11-N12-C13 89°; C11-N12-C13-N14 -174°; hydrogen bond N9-H···O15 2.22 Å	0.00
2	C1-C2-O3-C4 178°; C2-O3-C4-C5 174°; N9-C10-C11-N12 48°; C10-C11-N12-C13 -84°; C11-N12-C13-N14 171°; hydrogen bond N9-H···O15 2.14 Å	0.59
3	C1-C2-O3-C4 -71°; C2-O3-C4-C5 99°; N9-C10-C11-N12 -70°; C10-C11-N12-C13 -136°; C11-N12-C13-N14 25°; hydrogen bond N14-H···O3 2.05 Å	1.14
4	C1-C2-O3-C4 -82°; C2-O3-C4-C5 170°; N9-C10-C11-N12 -72°; C10-C11-N12-C13 89°; C11-N12-C13-N14 -174°; hydrogen bond N9-H···O15 2.25 Å	1.21

CCO[C@H]1C[C@@H]2SCN[C@]2(CNC(N)=O)N1:

conformer	shape	energy above the lowest (kcal/mol)
1	C1-C2-O3-C4 172°; C2-O3-C4-C5 171°; N9-C10-C11-N12 -53°; C10-C11-N12-C13 -91°; C11-N12-C13-N14 174°	0.00
2	C1-C2-O3-C4 -178°; C2-O3-C4-C5 174°; N9-C10-C11-N12 -59°; C10-C11-N12-C13 -126°; C11-N12-C13-N14 172°	0.73
3	C1-C2-O3-C4 175°; C2-O3-C4-C5 81°; N9-C10-C11-N12 75°; C10-C11-N12-C13 -88°; C11-N12-C13-N14 -173°; hydrogen bond N9-H···O15 2.03 Å	2.06
4	C1-C2-O3-C4 66°; C2-O3-C4-C5 137°; N9-C10-C11-N12 179°; C10-C11-N12-C13 87°; C11-N12-C13-N14 -174°; hydrogen bond N16-H···O15 2.20 Å	2.39
5	C1-C2-O3-C4 -179°; C2-O3-C4-C5 83°; N9-C10-C11-N12 176°; C10-C11-N12-C13 173°; C11-N12-C13-N14 14°; hydrogen bond N12-H···O3 1.96 Å	3.56

CCO[C@H]1C[C@@H]2SCN[C@@]2(CNC(N)=O)N1:

conformer	shape	energy above the lowest (kcal/mol)
1	C1-C2-O3-C4 82°; C2-O3-C4-C5 85°; N9-C10-C11-N12 65°; C10-C11-N12-C13 95°; C11-N12-C13-N14 -172°	0.00
2	C1-C2-O3-C4 -71°; C2-O3-C4-C5 99°; N9-C10-C11-N12 86°; C10-C11-N12-C13 -97°; C11-N12-C13-N14 25°; hydrogen bond N14-H···N9 2.01 Å	1.52
3	C1-C2-O3-C4 93°; C2-O3-C4-C5 -70°; N9-C10-C11-N12 86°; C10-C11-N12-C13 -97°; C11-N12-C13-N14 26°; hydrogen bond N14-H···N9 2.02 Å	1.62
4	C1-C2-O3-C4 84°; C2-O3-C4-C5 84°; N9-C10-C11-N12 -176°; C10-C11-N12-C13 -86°; C11-N12-C13-N14 179°; hydrogen bond N16-H···O15 2.23 Å	2.17